## Bond strengths (computed, isolated molecules, 298.15 K, some bonds left out, ±1.8 kJ/mol)

### C=CC(O)S

bond: radicals formed | bond dissociation enthalpy (kJ/mol)
C-S: C=C[CH]O + [SH] | 239
C-O: C=C[CH]S + [OH] | 328
C-H: C=C[C](O)S + [H] | 334
S-H: C=CC(O)[S] + [H] | 368
C-C: [CH]=C + O[CH]S | 396
O-H: C=CC([O])S + [H] | 435
C-H: C=[C]C(O)S + [H] | 460
C-H: [CH]=CC(O)S + [H] | 469

### COc1nscc1F

C-O: [CH3] + [O]c1nscc1F | 286
C-H: [CH2]Oc1nscc1F + [H] | 415
C-O: C[O] + Fc1[c]nsc1 | 440
C-H: COc1ns[c]c1F + [H] | 496
C-F: COc1[c]csn1 + [F] | 519

### C#CCC1C=N1

C-C: C#C[CH2] + [CH]1C=N1 | 345
C-H: C#C[CH]C1C=N1 + [H] | 354
C-H: C#CCC1[C]=N1 + [H] | 417
C-H: C#CC[C]1C=N1 + [H] | 431
C-H: [C]#CCC1C=N1 + [H] | 558

### C=CCC(C)(C)O

C-C: [CH2]C=C + C[C](C)O | 301
C-C: C=CC[C](C)O + [CH3] | 358
C-H: C=C[CH]C(C)(C)O + [H] | 370
C-O: C=CC[C](C)C + [OH] | 407
C-C: [CH]=C + [CH2]C(C)(C)O | 427
C-H: [CH2]C(C)(O)CC=C + [H] | 429
O-H: C=CCC(C)(C)[O] + [H] | 449
C-H: C=[C]CC(C)(C)O + [H] | 449
C-H: [CH]=CCC(C)(C)O + [H] | 466

### CSCP(=O)(O)O

C-S: C[S] + [CH2]P(=O)(O)O | 308
C-S: [CH3] + O=P(O)(O)C[S] | 318
C-P: [CH2]SC + O=[P](O)O | 355
C-H: CS[CH]P(=O)(O)O + [H] | 380
C-H: [CH2]SCP(=O)(O)O + [H] | 399
O-H: CSCP([O])(=O)O + [H] | 450
O-P: CSC[P](=O)O + [OH] | 508

### Nc1cc(Cl)ccn1

N-H: [NH]c1cc(Cl)ccn1 + [H] | 402
C-Cl: Nc1c[c]ccn1 + [Cl] | 404
C-N: [NH2] + Clc1c[c]ncc1 | 442
C-H: Nc1cc(Cl)c[c]n1 + [H] | 451
C-H: Nc1[c]c(Cl)ccn1 + [H] | 480
C-H: Nc1cc(Cl)[c]cn1 + [H] | 487

### Nc1ccn[nH]1

N-H: [NH]c1ccn[nH]1 + [H] | 352
N-H: NC1=CC=N[N]1 + [H] | 379
C-N: [NH2] + [c]1ccn[nH]1 | 454
C-H: Nc1c[c]n[nH]1 + [H] | 487
C-H: Nc1[c]cn[nH]1 + [H] | 505

### CN(C)CN=C=N

C-N: [CH2]N(C)C + [N]=C=N | 290
C-N: C[N]C + [CH2]N=C=N | 316
C-N: [CH3] + C[N]CN=C=N | 336
C-H: CN(C)[CH]N=C=N + [H] | 367
N-H: CN(C)CN=C=[N] + [H] | 371
C-H: [CH2]N(C)CN=C=N + [H] | 389